Computed heats of reaction (gas phase, 298.15 K, from a machine-learned potential, ±3 kJ/mol):

reaction                                                                            heat of reaction (kJ/mol)
CC(C)C1CN(O)CCO1 + ClCl (chlorine) → CC(C)(Cl)C1CN(O)CCO1 + Cl (hydrogen chloride)  -136